# Isomers, computed (isolated molecules, 298.15 K, from a machine-learned potential, ±1 kJ/mol)

## C9H14FN2P

{"isomer": "CP(C)[C@H]1CC[C@@H](F)c2n[nH]cc21", "enthalpy_above_the_lowest_of_these_kj_per_mol": 0}
{"isomer": "CP(C)[C@H]1CC[C@H](F)c2n[nH]cc21", "enthalpy_above_the_lowest_of_these_kj_per_mol": 0}

## C12H11NOS

{"isomer": "C=C(S)CO/C=C\\c1ccc(C#N)cc1", "enthalpy_above_the_lowest_of_these_kj_per_mol": 0}
{"isomer": "C=C(S)CO/C=C/c1ccc(C#N)cc1", "enthalpy_above_the_lowest_of_these_kj_per_mol": 4}

## C10H18OS

{"isomer": "C[C@H]1CCC[C@]2(S)C[C@H](CO)[C@H]12", "enthalpy_above_the_lowest_of_these_kj_per_mol": 0}
{"isomer": "C[C@H]1CCC[C@]2(S)C[C@H](CO)[C@@H]12", "enthalpy_above_the_lowest_of_these_kj_per_mol": 36}
{"isomer": "C[C@H]1CCC[C@@]2(S)C[C@H](CO)[C@H]12", "enthalpy_above_the_lowest_of_these_kj_per_mol": 37}
{"isomer": "C[C@H]1CCC[C@]2(S)C[C@@H](CO)[C@@H]12", "enthalpy_above_the_lowest_of_these_kj_per_mol": 53}

## C20H23NOS2

{"isomer": "Cc1cccc(SC[C@H]2CCC[C@H](C(=O)Nc3ccccc3)S2)c1", "enthalpy_above_the_lowest_of_these_kj_per_mol": 0}
{"isomer": "Cc1cccc(SC[C@H]2CCC[C@@H](C(=O)Nc3ccccc3)S2)c1", "enthalpy_above_the_lowest_of_these_kj_per_mol": 21}